Computed positions (Å), relaxed molecules. Atoms in no particular order

atom,x (Å),y (Å),z (Å)
H1,-2.252,-0.062,-2.203
O2,1.251,1.165,-0.912
C3,0.697,0.385,1.256
H4,1.337,-1.952,3.315
O5,1.049,-1.990,1.051
H6,-0.082,-1.155,-1.492
C7,-1.410,0.489,-1.797
H8,1.500,1.050,1.568
O9,1.149,-1.035,3.076
C10,-0.556,-0.379,-0.888
H11,0.129,1.356,-2.489
H12,-1.179,-0.863,-0.141
C13,0.978,-1.009,1.745
O14,-0.727,1.060,-2.834
H15,-0.229,0.734,1.720
C16,0.540,0.442,-0.243
Cl17,-2.198,1.765,-0.732

Bonds of each atom but hydrogen, with their lengths:
O2: C16 1.215
C3: H8 1.088, C13 1.504, H15 1.093, C16 1.508
O5: C13 1.204
C7: H1 1.085, C10 1.520, O14 1.367, Cl17 1.839
O9: H4 0.966, C13 1.342
C10: H6 1.092, C7 1.520, H12 1.086, C16 1.514
C13: C3 1.504, O5 1.204, O9 1.342
O14: C7 1.367, H11 0.969
C16: O2 1.215, C3 1.508, C10 1.514
Cl17: C7 1.839

Double bonds: O2=C16, O5=C13

C7 [C@H]: H1, O14, Cl17 anticlockwise seen from C10

SMILES: O=C(O)CC(=O)C[C@H](O)Cl

Atoms in the order of the SMILES: O5, C13, O9, C3, C16, O2, C10, C7, O14, Cl17

atom,x (Å),y (Å),z (Å)
C1,-0.209,0.012,-1.982
O2,0.458,-2.147,-1.032
C3,0.113,-0.440,0.480
C4,0.126,-0.872,-0.799
C5,-0.114,-0.727,-3.238
H6,0.442,-2.346,-1.976
N7,-0.012,-1.401,-4.172
H8,0.387,-1.144,1.252
H9,-1.298,1.079,2.691
H10,-1.211,0.423,-1.866
C11,-0.246,0.918,0.845
N12,1.387,-0.115,3.804
H13,0.459,0.871,-2.003
H14,-0.087,2.329,2.435
C15,0.647,0.504,3.166
C16,-0.282,1.264,2.338
O17,-0.563,1.792,0.056

Bonds of each atom but hydrogen, with their lengths:
C1: C4 1.514, C5 1.460, H10 1.089, H13 1.088
O2: C4 1.338, H6 0.965
C3: C4 1.350, H8 1.080, C11 1.451
C4: C1 1.514, O2 1.338, C3 1.350
C5: C1 1.460, N7 1.156
N7: C5 1.156
C11: C3 1.451, C16 1.533, O17 1.219
N12: C15 1.157
C15: N12 1.157, C16 1.458
C16: H9 1.091, C11 1.533, H14 1.087, C15 1.458
O17: C11 1.219

Double bonds: C3=C4, C11=O17
Triple bonds: C5#N7, N12#C15

C3=C4 E: C11 and O2 on opposite sides

SMILES: N#CCC(=O)/C=C(/O)CC#N

Atoms in the order of the SMILES: N12, C15, C16, C11, O17, C3, C4, O2, C1, C5, N7

atom,x (Å),y (Å),z (Å)
C1,0.362,-3.200,-0.351
H2,-2.664,-2.610,1.047
H3,0.249,1.857,2.859
C4,-0.346,0.228,-1.832
C5,0.267,1.351,-1.039
H6,-2.421,-0.532,-0.264
H7,1.143,-3.947,-0.384
H8,0.366,2.303,-1.543
H9,-1.320,0.559,-2.200
H10,0.643,0.312,0.752
H11,-0.879,-4.324,0.994
H12,2.288,2.086,1.361
C13,-0.773,-3.412,0.423
C14,-0.504,-1.057,-1.067
C15,-1.775,-2.448,0.453
O16,-0.020,3.794,2.372
C17,0.706,1.252,0.214
O18,1.460,3.558,0.195
C19,-1.639,-1.280,-0.288
C20,0.494,-2.028,-1.089
H21,1.379,-1.866,-1.691
C22,1.310,2.405,0.969
C23,0.444,2.697,2.176
H24,0.962,4.250,0.650
H25,0.268,0.055,-2.719

Bonds of each atom but hydrogen, with their lengths:
C1: H7 1.081, C13 1.390, C20 1.391
C4: C5 1.505, H9 1.093, C14 1.504, H25 1.093
C5: C4 1.505, H8 1.082, C17 1.331
C13: C1 1.390, H11 1.081, C15 1.391
C14: C4 1.504, C19 1.395, C20 1.393
C15: H2 1.081, C13 1.391, C19 1.390
O16: C23 1.207
C17: C5 1.331, H10 1.085, C22 1.505
O18: C22 1.397, H24 0.966
C19: H6 1.082, C14 1.395, C15 1.390
C20: C1 1.391, C14 1.393, H21 1.083
C22: H12 1.101, C17 1.505, O18 1.397, C23 1.514
C23: H3 1.100, O16 1.207, C22 1.514

Double bonds: C5=C17, O16=C23
Aromatic bonds: C1:C13, C1:C20, C13:C15, C14:C19, C14:C20, C15:C19

C22 [C@H]: H12, O18, C17 anticlockwise seen from C23
C17=C5 E: C22 and C4 on opposite sides

SMILES: O=C[C@H](O)/C=C/Cc1ccccc1

Atoms in the order of the SMILES: O16, C23, C22, O18, C17, C5, C4, C14, C20, C1, C13, C15, C19

atom,x (Å),y (Å),z (Å)
C1,-1.138,-0.455,-0.016
C2,0.169,-0.344,1.993
H3,2.153,0.863,-3.415
H4,-0.295,-1.799,3.500
H5,-2.626,-1.995,-0.086
C6,1.168,1.038,-1.207
C7,0.629,1.332,0.155
H8,1.206,2.049,-4.090
C9,-1.844,-1.533,0.501
N10,1.221,1.263,-3.461
N11,0.743,1.674,-2.225
C12,-0.125,0.154,0.727
H13,1.901,0.231,-1.307
H14,-2.092,-2.863,2.171
C15,-0.535,-1.426,2.515
H16,-1.368,-0.079,-1.005
H17,0.955,0.117,2.578
C18,-1.544,-2.022,1.769
H19,-0.026,2.200,0.074
H20,1.447,1.593,0.829

Bonds of each atom but hydrogen, with their lengths:
C1: C9 1.388, C12 1.396, H16 1.083
C2: C12 1.392, C15 1.392, H17 1.083
C6: C7 1.494, N11 1.273, H13 1.095
C7: C6 1.494, C12 1.511, H19 1.090, H20 1.092
C9: C1 1.388, H5 1.081, C18 1.392
N10: H3 1.015, H8 1.007, N11 1.387
N11: C6 1.273, N10 1.387
C12: C1 1.396, C2 1.392, C7 1.511
C15: C2 1.392, H4 1.080, C18 1.389
C18: C9 1.392, H14 1.081, C15 1.389

Double bond: C6=N11
Aromatic bonds: C1:C9, C1:C12, C2:C12, C2:C15, C9:C18, C15:C18

N11=C6 E: N10 and C7 on opposite sides

SMILES: N/N=C/Cc1ccccc1

Atoms in the order of the SMILES: N10, N11, C6, C7, C12, C1, C9, C18, C15, C2

atom,x (Å),y (Å),z (Å)
H1,2.551,-1.809,-0.037
C2,-0.908,0.226,2.125
O3,-2.091,1.696,-0.801
C4,-0.082,0.111,-0.264
C5,1.897,-0.987,-1.874
C6,1.832,-1.199,-0.561
H7,-0.107,-0.414,2.455
O8,0.906,-0.715,0.309
H9,1.191,-0.381,-2.420
H10,0.371,0.981,-0.743
O11,-2.907,1.804,1.205
H12,-1.633,0.607,2.826
N13,-2.086,1.416,0.393
C14,-0.994,0.542,0.841
H15,-0.645,-0.431,-1.027
H16,2.701,-1.446,-2.425

Bonds of each atom but hydrogen, with their lengths:
C2: H7 1.077, H12 1.078, C14 1.325
O3: N13 1.226
C4: O8 1.410, H10 1.092, C14 1.496, H15 1.092
C5: C6 1.332, H9 1.079, H16 1.077
C6: H1 1.079, C5 1.332, O8 1.360
O8: C4 1.410, C6 1.360
O11: N13 1.218
N13: O3 1.226, O11 1.218, C14 1.469
C14: C2 1.325, C4 1.496, N13 1.469

Double bonds: C2=C14, O3=N13, C5=C6

SMILES: C=COCC(=C)[N+](=O)[O-]

Atoms in the order of the SMILES: C5, C6, O8, C4, C14, C2, N13, O3, O11

atom,x (Å),y (Å),z (Å)
C1,0.697,1.199,1.880
C2,1.401,0.121,-0.225
O3,-0.652,1.531,-2.090
O4,0.076,-1.838,-0.340
H5,-1.340,-0.068,0.586
H6,-1.625,1.660,0.661
H7,0.710,2.126,0.019
H8,1.938,-1.389,2.089
H9,1.292,0.221,-1.303
H10,-2.847,0.439,-2.757
C11,-2.601,0.206,-1.727
H12,-2.416,-0.864,-1.620
N13,0.891,1.193,3.020
C14,1.908,-1.987,1.177
H15,2.427,0.355,0.055
H16,2.932,-2.050,0.804
C17,-1.027,0.887,0.170
H18,1.526,-2.980,1.388
C19,1.045,-1.303,0.158
H20,-3.433,0.460,-1.069
C21,-1.359,0.934,-1.308
C22,0.457,1.150,0.433

Bonds of each atom but hydrogen, with their lengths:
C1: N13 1.156, C22 1.468
C2: H9 1.088, H15 1.089, C19 1.517, C22 1.544
O3: C21 1.212
O4: C19 1.214
C11: H10 1.084, H12 1.091, H20 1.091, C21 1.499
N13: C1 1.156
C14: H8 1.091, H16 1.092, H18 1.085, C19 1.500
C17: H5 1.088, H6 1.094, C21 1.516, C22 1.530
C19: C2 1.517, O4 1.214, C14 1.500
C21: O3 1.212, C11 1.499, C17 1.516
C22: C1 1.468, C2 1.544, H7 1.090, C17 1.530

Double bonds: O3=C21, O4=C19
Triple bond: C1#N13

SMILES: CC(=O)CC(C#N)CC(C)=O

Atoms in the order of the SMILES: C14, C19, O4, C2, C22, C1, N13, C17, C21, C11, O3

atom,x (Å),y (Å),z (Å)
C1,2.276,0.556,-0.215
H2,-3.493,-1.488,-1.874
H3,-3.931,-0.478,-3.269
O4,-2.462,0.617,-0.567
C5,3.130,-1.472,3.270
H6,3.674,-2.389,3.049
H7,-1.426,1.599,0.853
C8,-0.063,0.499,-0.361
O9,-1.833,0.902,-2.705
H10,2.246,-0.132,-1.057
H11,2.212,-1.741,3.787
C12,-1.308,1.345,-0.197
C13,-2.583,0.415,-1.901
O14,1.022,1.259,-0.140
C15,-3.741,-0.480,-2.203
C16,2.829,-0.749,2.040
H17,-4.622,-0.157,-1.654
H18,3.015,1.331,-0.400
C19,2.572,-0.160,1.020
H20,-1.201,2.253,-0.786
O21,-0.048,-0.668,-0.630
H22,3.737,-0.866,3.939

Bonds of each atom but hydrogen, with their lengths:
C1: H10 1.088, O14 1.440, H18 1.087, C19 1.458
O4: C12 1.414, C13 1.355
C5: H6 1.089, H11 1.087, C16 1.458, H22 1.088
C8: C12 1.514, O14 1.343, O21 1.198
O9: C13 1.203
C12: O4 1.414, H7 1.087, C8 1.514, H20 1.088
C13: O4 1.355, O9 1.203, C15 1.494
O14: C1 1.440, C8 1.343
C15: H2 1.089, H3 1.083, C13 1.494, H17 1.087
C16: C5 1.458, C19 1.206
C19: C1 1.458, C16 1.206
O21: C8 1.198

Double bonds: C8=O21, O9=C13
Triple bond: C16#C19

SMILES: CC#CCOC(=O)COC(C)=O

Atoms in the order of the SMILES: C5, C16, C19, C1, O14, C8, O21, C12, O4, C13, C15, O9

atom,x (Å),y (Å),z (Å)
N1,0.118,2.867,-0.492
C2,-1.512,1.072,0.493
H3,1.852,-1.697,-1.503
S4,-1.081,-0.684,-1.696
S5,-0.255,-2.065,-0.434
H6,2.967,-0.138,0.011
C7,1.892,-0.288,0.115
H8,-2.730,0.900,-1.291
H9,-2.274,1.571,1.093
C10,1.539,-0.177,1.527
H11,1.976,-2.455,0.083
N12,1.231,-0.105,2.640
C13,1.509,-1.641,-0.473
H14,1.401,0.515,-0.434
H15,-0.950,0.422,1.164
C16,-0.608,2.087,-0.044
H17,-2.891,-0.437,-0.154
C18,-2.182,0.255,-0.603

Bonds of each atom but hydrogen, with their lengths:
N1: C16 1.156
C2: H9 1.091, H15 1.090, C16 1.461, C18 1.522
S4: S5 2.045, C18 1.813
S5: S4 2.045, C13 1.815
C7: H6 1.090, C10 1.460, C13 1.524, H14 1.090
C10: C7 1.460, N12 1.157
N12: C10 1.157
C13: H3 1.087, S5 1.815, C7 1.524, H11 1.091
C16: N1 1.156, C2 1.461
C18: C2 1.522, S4 1.813, H8 1.091, H17 1.088

Triple bonds: N1#C16, C10#N12

SMILES: N#CCCSSCCC#N

Atoms in the order of the SMILES: N12, C10, C7, C13, S5, S4, C18, C2, C16, N1